# Electron affinities of radicals, computed (gas phase, 298.15 K, machine-learned potential, ±2 kJ/mol)

| radical | anion | electron affinity (kJ/mol) |
| --- | --- | --- |
| CCC1C[C](C(C)=O)CO1 | CCC1C[C-](C(C)=O)CO1 | 162.0 |
| [CH2]C(=O)OCCc1cccc(C(=O)O)c1 | [CH2-]C(=O)OCCc1cccc(C(=O)O)c1 | 201.1 |
| [CH2]C(=O)C1COC(CC)C1 | [CH2-]C(=O)C1COC(CC)C1 | 202.7 |
| COC(=O)C1([O])CCC1 | COC(=O)C1([O-])CCC1 | 231.9 |
| COC(=O)[N]Cc1ccccc1 | COC(=O)[N-]Cc1ccccc1 | 273.5 |
| CC(=O)OCCc1cccc(C([O])=O)c1 | CC(=O)OCCc1cccc(C(=O)[O-])c1 | 364.8 |